Electron affinities of radicals, calculated (gas phase, 298.15 K, machine-learned potential, ±2 kJ/mol):

radical,anion,electron affinity (kJ/mol)
CC(C)(C)c1cncc(C[NH])c1,CC(C)(C)c1cncc(C[NH-])c1,112.0
CC(C)(C)c1cncc(C[O])c1,CC(C)(C)c1cncc(C[O-])c1,229.0